Tautomers, calculated (gas phase, 298.15 K, from a machine-learned potential, ±3 kJ/mol)

tautomer A                    tautomer B                    ΔH (A to B) (kJ/mol)  ΔG (A to B) (kJ/mol)  B at equilibrium (%)
COC(O)=COc1cccc(-c2ccccc2)c1  COC(=O)COc1cccc(-c2ccccc2)c1  -102                  -102                  >99